## Reaction thermochemistry (computed, isolated molecules, 298.15 K, ±2 kJ/mol)

reaction: type | ΔH (kJ/mol) | Gibbs energy of reaction (kJ/mol)
- C#CCC(C)=N + chlorine (ClCl) -> C#CC(Cl)C(C)=N + hydrogen chloride (Cl): chlorination of a saturated carbon | -106.6 | -104.5
- C#CCC(C)=N + hydrogen ([H][H]) -> C#CCC(C)N: hydrogenation of the C=N bond | -92.9 | -54.2
- C#CCC(C)=N + chlorine (ClCl) -> C#CCC(=N)CCl + hydrogen chloride (Cl): chlorination of a saturated carbon | -113.7 | -111.0
- C#CCC(C)=N + methane (C) -> ethylacetylene (C#CCC) + CC=N: exchange of groups with methane | 29.9 | 22.7
- C#CCC(C)=N + hydrogen ([H][H]) -> C=CCC(C)=N: hydrogenation of the C#C bond to C=C | -169.8 | -133.1